## Tautomers, computed (isolated molecules, 298.15 K, from a machine-learned potential, ±2 kJ/mol)

tautomer A: tautomer B; ΔH (A to B) (kJ/mol); ΔG (A to B) (kJ/mol); B at equilibrium (%)
CC(=O)OC(N)C(=O)OCO: CC(=O)OC(N)=C(O)OCO; 117; 118; <1
CC(=O)OC(N)C(=O)OCO: C=C(O)OC(N)=C(O)OCO; 213; 215; <1
CC(=O)OC(N)C(=O)OCO: C=C(O)OC(N)C(=O)OCO; 109; 111; <1
CC(=O)OC(N)C(=O)OCO: C=C(O)OC(=N)C(O)OCO; 173; 179; <1
O=C(Cc1ncno1)c1cccnc1: O=C(C=C1N=CNO1)c1cccnc1; 106; 107; <1
O=C(Cc1ncno1)c1cccnc1: O=C(C=C1NC=NO1)c1cccnc1; 19; 23; <1
O=C(Cc1ncno1)c1cccnc1: OC(=Cc1ncno1)c1cccnc1; -13; -9; 97
CSC1CC(C(F)(F)F)C(=O)O1: CSC1CC(C(F)(F)F)=C(O)O1; 83; 83; <1
CCSC(=O)CC(C)(C)C: CCSC(O)=CC(C)(C)C; 88; 87; <1